Calculated electron affinities of radicals (isolated molecules, 298.15 K, ±1.9 kJ/mol)

radical: anion; electron affinity (kJ/mol)
- CC(=C[NH])[Si](C)(C)C: CC(=C[NH-])[Si](C)(C)C; 149.3
- CC([CH]C(=O)O)=CO: CC(=CO)[CH-]C(=O)O; 168.6
- CC(=C[O])N(C)C: CC(=C[O-])N(C)C; 114.3
- CC(=C[O])c1ccncc1: CC(=C[O-])c1ccncc1; 235.6